A distorted molecule, calculated positions (nm) and forces (kJ/mol/nm, ±9). Atoms in the order of the SMILES, hydrogens last

# C#CC(=O)/C=C\[C@H](O)CO

Energy above the relaxed shape: 50.6 kJ/mol

{"atoms": ["C", "C", "C", "O", "C", "C", "C", "O", "C", "O", "H", "H", "H", "H", "H", "H", "H", "H"],
 "positions": [[0.2149, 0.3454, 0.1866], [0.1789, 0.2405, 0.1426], [0.1266, 0.111, 0.0843], [0.164, 0.005, 0.1314], [0.0294, 0.1319, -0.0235], [-0.0508, 0.0315, -0.0647], [-0.0621, -0.1094, -0.0076], [0.0565, -0.1834, -0.032], [-0.1847, -0.1796, -0.0636], [-0.1617, -0.2039, -0.1997], [0.2542, 0.4382, 0.2184], [0.0314, 0.2236, -0.0755], [-0.1158, 0.0479, -0.151], [-0.0731, -0.0985, 0.1053], [0.1276, -0.1465, 0.0168], [-0.2689, -0.1249, -0.0441], [-0.1883, -0.28, -0.0091], [-0.08, -0.2427, -0.2133]],
 "forces": [[493.0, 994.0, 232.0], [-866.0, -2317.0, -989.0], [603.0, 1638.0, 1134.0], [-154.0, 157.0, -292.0], [-21.0, -1967.0, 71.0], [-299.0, -120.0, -489.0], [531.0, 1339.0, 2144.0], [-1709.0, -1186.0, -1422.0], [4071.0, -3368.0, 563.0], [-3324.0, 1490.0, -452.0], [2.0, 193.0, 197.0], [-55.0, 932.0, -255.0], [175.0, 192.0, 229.0], [-86.0, -137.0, -1096.0], [710.0, 793.0, 857.0], [-2125.0, 1289.0, -20.0], [-333.0, 1166.0, -461.0], [2384.0, -1091.0, 56.0]]}